Computed dissociation curves (gas phase, molecules kept rigid in the shapes that they have in contact, zero with the same shapes far apart, ±0.1 kcal/mol)

C#CN and CCO (ethanol), H···O

{"distance_angstrom": 1.58, "interaction_energy_kcal_per_mol": -1.9}
{"distance_angstrom": 1.78, "interaction_energy_kcal_per_mol": -5.8}
{"distance_angstrom": 1.98, "interaction_energy_kcal_per_mol": -6.6}
{"distance_angstrom": 2.18, "interaction_energy_kcal_per_mol": -6.2}
{"distance_angstrom": 2.38, "interaction_energy_kcal_per_mol": -5.3}
{"distance_angstrom": 2.68, "interaction_energy_kcal_per_mol": -4.0}
{"distance_angstrom": 2.98, "interaction_energy_kcal_per_mol": -2.9}
{"distance_angstrom": 3.48, "interaction_energy_kcal_per_mol": -1.8}
{"distance_angstrom": 3.98, "interaction_energy_kcal_per_mol": -1.1}
{"distance_angstrom": 4.98, "interaction_energy_kcal_per_mol": -0.5}
{"distance_angstrom": 5.98, "interaction_energy_kcal_per_mol": -0.2}
{"distance_angstrom": 7.98, "interaction_energy_kcal_per_mol": -0.1}

CC(=O)[O-] (acetate) and CC(C)(C)C (neopentane), O···H

{"distance_angstrom": 1.90, "interaction_energy_kcal_per_mol": -5.7}
{"distance_angstrom": 2.10, "interaction_energy_kcal_per_mol": -8.8}
{"distance_angstrom": 2.30, "interaction_energy_kcal_per_mol": -9.5}
{"distance_angstrom": 2.50, "interaction_energy_kcal_per_mol": -9.1}
{"distance_angstrom": 2.70, "interaction_energy_kcal_per_mol": -8.2}
{"distance_angstrom": 3.00, "interaction_energy_kcal_per_mol": -6.7}
{"distance_angstrom": 3.30, "interaction_energy_kcal_per_mol": -5.3}
{"distance_angstrom": 3.80, "interaction_energy_kcal_per_mol": -3.5}
{"distance_angstrom": 4.30, "interaction_energy_kcal_per_mol": -2.4}
{"distance_angstrom": 5.30, "interaction_energy_kcal_per_mol": -1.2}
{"distance_angstrom": 6.30, "interaction_energy_kcal_per_mol": -0.6}
{"distance_angstrom": 8.30, "interaction_energy_kcal_per_mol": -0.3}

C=CC(O)C=C and CC(=O)O (acetic acid), O···H

{"distance_angstrom": 1.36, "interaction_energy_kcal_per_mol": -2.2}
{"distance_angstrom": 1.56, "interaction_energy_kcal_per_mol": -9.0}
{"distance_angstrom": 1.76, "interaction_energy_kcal_per_mol": -10.4}
{"distance_angstrom": 1.96, "interaction_energy_kcal_per_mol": -9.7}
{"distance_angstrom": 2.16, "interaction_energy_kcal_per_mol": -8.3}
{"distance_angstrom": 2.46, "interaction_energy_kcal_per_mol": -6.1}
{"distance_angstrom": 2.76, "interaction_energy_kcal_per_mol": -4.4}
{"distance_angstrom": 3.26, "interaction_energy_kcal_per_mol": -2.5}
{"distance_angstrom": 3.76, "interaction_energy_kcal_per_mol": -1.5}
{"distance_angstrom": 4.76, "interaction_energy_kcal_per_mol": -0.6}
{"distance_angstrom": 5.76, "interaction_energy_kcal_per_mol": -0.3}
{"distance_angstrom": 7.76, "interaction_energy_kcal_per_mol": -0.1}

c1cc[nH+]cc1 (pyridinium) and CS(C)=O (dimethyl sulfoxide), H···O

{"distance_angstrom": 1.16, "interaction_energy_kcal_per_mol": -14.8}
{"distance_angstrom": 1.36, "interaction_energy_kcal_per_mol": -27.4}
{"distance_angstrom": 1.56, "interaction_energy_kcal_per_mol": -30.1}
{"distance_angstrom": 1.76, "interaction_energy_kcal_per_mol": -28.7}
{"distance_angstrom": 1.96, "interaction_energy_kcal_per_mol": -26.0}
{"distance_angstrom": 2.26, "interaction_energy_kcal_per_mol": -21.5}
{"distance_angstrom": 2.56, "interaction_energy_kcal_per_mol": -17.7}
{"distance_angstrom": 3.06, "interaction_energy_kcal_per_mol": -13.2}
{"distance_angstrom": 3.56, "interaction_energy_kcal_per_mol": -10.2}
{"distance_angstrom": 4.56, "interaction_energy_kcal_per_mol": -6.7}
{"distance_angstrom": 5.56, "interaction_energy_kcal_per_mol": -4.7}
{"distance_angstrom": 7.56, "interaction_energy_kcal_per_mol": -2.8}